Conformers (computed, isolated molecules, atoms numbered as in the SMILES, hydrogens last, machine-learned potential, ±0.4 kJ/mol)

C=C(N)[C@@H]1CCCCS[C@@H](CCC)N1

conformer	shape	energy above the lowest (kJ/mol)
1	C1-C2-N3-H17 12°; C1-C2-C4-C5 97°; S9-C10-C11-C12 -64°; C10-C11-C12-C13 -58°	0.00
2	C1-C2-N3-H17 146°; C1-C2-C4-C5 5°; S9-C10-C11-C12 65°; C10-C11-C12-C13 176°	0.99
3	C1-C2-N3-H17 -16°; C1-C2-C4-C5 -92°; S9-C10-C11-C12 -57°; C10-C11-C12-C13 103°	4.54
4	C1-C2-N3-H17 11°; C1-C2-C4-C5 -110°; S9-C10-C11-C12 -64°; C10-C11-C12-C13 -175°	6.14
5	C1-C2-N3-H17 146°; C1-C2-C4-C5 5°; S9-C10-C11-C12 55°; C10-C11-C12-C13 68°	8.93

C=Cc1cnc(C(=O)OC)cn1

conformer	shape	energy above the lowest (kJ/mol)
1	C1-C2-C3-C4 -180°; N5-C6-C7-O8 -180°; C6-C7-O9-C10 180°	0.00
2	C1-C2-C3-C4 -10°; N5-C6-C7-O8 180°; C6-C7-O9-C10 180°	3.83
3	C1-C2-C3-C4 179°; N5-C6-C7-O8 0°; C6-C7-O9-C10 -179°	4.26
4	C1-C2-C3-C4 -3°; N5-C6-C7-O8 0°; C6-C7-O9-C10 -180°	7.74

O=C(C#Cc1ccccc1)Nc1ccccc1

conformer	shape	energy above the lowest (kJ/mol)
1	O1-C2-N11-C12 0°; C2-N11-C12-C13 -180°	0.00
2	O1-C2-N11-C12 177°; C2-N11-C12-C13 53°	8.51

CC[C@@](O)(C#N)c1ccncc1

conformer	shape	energy above the lowest (kJ/mol)
1	C1-C2-C3-O4 -179°; C2-C3-O4-H18 -178°; C2-C3-C7-C8 73°	0.00
2	C1-C2-C3-O4 -60°; C2-C3-O4-H18 179°; C2-C3-C7-C8 85°	0.68
3	C1-C2-C3-O4 62°; C2-C3-O4-H18 176°; C2-C3-C7-C8 97°	3.01
4	C1-C2-C3-O4 -60°; C2-C3-O4-H18 58°; C2-C3-C7-C8 97°	4.16
5	C1-C2-C3-O4 -55°; C2-C3-O4-H18 -74°; C2-C3-C7-C8 170°	15.45

O=C(OCOC(F)(F)F)OCB(O)O

conformer	shape	energy above the lowest (kJ/mol)
1	O1-C2-O3-C4 6°; C2-O3-C4-O5 82°; O3-C4-O5-C6 -162°; C4-O5-C6-F7 -177°; O1-C2-O10-C11 0°	0.00
2	O1-C2-O3-C4 7°; C2-O3-C4-O5 81°; O3-C4-O5-C6 -157°; C4-O5-C6-F7 62°; O1-C2-O10-C11 0°	4.65
3	O1-C2-O3-C4 -1°; C2-O3-C4-O5 -172°; O3-C4-O5-C6 92°; C4-O5-C6-F7 65°; O1-C2-O10-C11 1°	12.05
4	O1-C2-O3-C4 -175°; C2-O3-C4-O5 73°; O3-C4-O5-C6 82°; C4-O5-C6-F7 -61°; O1-C2-O10-C11 3°	22.75
5	O1-C2-O3-C4 1°; C2-O3-C4-O5 176°; O3-C4-O5-C6 -91°; C4-O5-C6-F7 -65°; O1-C2-O10-C11 -1°	24.79

C=C[C@@H]1CCC(=O)[C@@H](C(C)=O)C1

conformer	shape	energy above the lowest (kJ/mol)
1	C1-C2-C3-C4 -121°; C6-C8-C9-C10 -72°	0.00
2	C1-C2-C3-C4 -121°; C6-C8-C9-C10 -52°	0.38
3	C1-C2-C3-C4 3°; C6-C8-C9-C10 -63°	1.41
4	C1-C2-C3-C4 -120°; C6-C8-C9-C10 -138°	3.09
5	C1-C2-C3-C4 -122°; C6-C8-C9-C10 -69°	12.57